Effects of one substituent, computed (isolated molecules):

**Length of the C:C bond**

substituent	molecule	length of the C:C bond (Å)
trifluoromethyl	FC(F)(F)c1coc(C2CC2)n1	1.347
fluoro	Fc1coc(C2CC2)n1	1.347
hydroxymethyl	OCc1coc(C2CC2)n1	1.347
H	c1coc(C2CC2)n1	1.347
chloro	Clc1coc(C2CC2)n1	1.348
methyl	Cc1coc(C2CC2)n1	1.349
aminomethyl	NCc1coc(C2CC2)n1	1.349
methylsulfonyl	CS(=O)(=O)c1coc(C2CC2)n1	1.349
ethyl	CCc1coc(C2CC2)n1	1.349
hydroxy	Oc1coc(C2CC2)n1	1.350
tert-butyl	CC(C)(C)c1coc(C2CC2)n1	1.351
mercapto	Sc1coc(C2CC2)n1	1.351
cyclopropyl	c1oc(C2CC2)nc1C1CC1	1.351
methylthio	CSc1coc(C2CC2)n1	1.351
acetoxy	CC(=O)Oc1coc(C2CC2)n1	1.353
cyano	N#Cc1coc(C2CC2)n1	1.353
acetyl	CC(=O)c1coc(C2CC2)n1	1.354
ethynyl	C#Cc1coc(C2CC2)n1	1.354
vinyl	C=Cc1coc(C2CC2)n1	1.354
formyl	O=Cc1coc(C2CC2)n1	1.355

**Length of the C=N bond**

substituent	molecule	length of the C=N bond (Å)
trimethylsilyl	C[Si](C)(C)CN=C=S	1.184
methyl	CCN=C=S	1.188
H	CN=C=S	1.188
allyl	C=CCCN=C=S	1.189
isopropenyl	C=C(C)CN=C=S	1.189
carboxymethyl	O=C(O)CCN=C=S	1.191
2-oxopropyl	CC(=O)CCN=C=S	1.191
methylthio	CSCN=C=S	1.192
phenyl	S=C=NCc1ccccc1	1.192
methoxy	COCN=C=S	1.194
2-furyl	S=C=NCc1ccco1	1.194
acetamido	CC(=O)NCN=C=S	1.195
cyanomethyl	N#CCCN=C=S	1.195
mercapto	S=C=NCS	1.195
4-nitrophenyl	O=[N+]([O-])c1ccc(CN=C=S)cc1	1.196
carbamoyl	NC(=O)CN=C=S	1.197
methoxycarbonyl	COC(=O)CN=C=S	1.197
trifluoromethyl	FC(F)(F)CN=C=S	1.198
trifluoromethoxy	FC(F)(F)OCN=C=S	1.201
nitro	O=[N+]([O-])CN=C=S	1.204

**Length of the C=O bond**

substituent	molecule	length of the C=O bond (Å)
nitro	C#CCOC(=O)C[N+](=O)[O-]	1.197
fluoro	C#CCOC(=O)CF	1.197
acetoxy	C#CCOC(=O)COC(C)=O	1.197
ethynyl	C#CCOC(=O)CC#C	1.198
methoxy	C#CCOC(=O)COC	1.199
cyano	C#CCOC(=O)CC#N	1.199
acetyl	C#CCOC(=O)CC(C)=O	1.201
vinyl	C#CCOC(=O)CC=C	1.203
H	C#CCOC(C)=O	1.203
dimethylamino	C#CCOC(=O)CN(C)C	1.203
acetamido	C#CCOC(=O)CNC(C)=O	1.204
methyl	C#CCOC(=O)CC	1.204
cyclobutyl	C#CCOC(=O)CC1CCC1	1.204
hydroxy	C#CCOC(=O)CO	1.204
ethyl	C#CCOC(=O)CCC	1.204
isopropyl	C#CCOC(=O)CC(C)C	1.204
benzyl	C#CCOC(=O)CCc1ccccc1	1.205
aminomethyl	C#CCOC(=O)CCN	1.206
hydroxymethyl	C#CCOC(=O)CCO	1.209
carboxy	C#CCOC(=O)CC(=O)O	1.211